## Enthalpies of homolysis (calculated, isolated molecules, 298.15 K, ±3 kJ/mol)

### CC1(C#CC2CCCCCCC2)CCCc2ocnc2C1

bond: radicals formed; enthalpy of homolysis (kJ/mol)
- C-C: C[C]1CCCc2ocnc2C1 + [C]#CC1CCCCCCC1; 499
- C-C: [C]#CC1(C)CCCc2ocnc2C1 + [CH]1CCCCCCC1; 498
- C-H: CC1(C#CC2CCCCCCC2)CCCc2o[c]nc2C1 + hydrogen atom ([H]); 494
- C-H: [CH2]C1(C#CC2CCCCCCC2)CCCc2ocnc2C1 + hydrogen atom ([H]); 428
- C-H: CC1(C#CC2CCCCCCC2)C[CH]Cc2ocnc2C1 + hydrogen atom ([H]); 407
- C-H: CC1(C#CC2CCCCCCC2)[CH]CCc2ocnc2C1 + hydrogen atom ([H]); 401
- C-H: CC1(C#CC2C[CH]CCCCC2)CCCc2ocnc2C1 + hydrogen atom ([H]); 400
- C-H: CC1(C#CC2[CH]CCCCCC2)CCCc2ocnc2C1 + hydrogen atom ([H]); 397
- C-H: CC1(C#CC2CCC[CH]CCC2)CCCc2ocnc2C1 + hydrogen atom ([H]); 396
- C-H: CC1(C#CC2CC[CH]CCCC2)CCCc2ocnc2C1 + hydrogen atom ([H]); 392
- C-H: CC1(C#CC2CCCCCCC2)[CH]c2ncoc2CCC1 + hydrogen atom ([H]); 368
- C-H: CC1(C#CC2CCCCCCC2)CC[CH]c2ocnc2C1 + hydrogen atom ([H]); 354
- C-H: CC1(C#C[C]2CCCCCCC2)CCCc2ocnc2C1 + hydrogen atom ([H]); 346
- C-C: methyl radical ([CH3]) + C(#CC1CCCCCCC1)[C]1CCCc2ocnc2C1; 312

### O=CCC(=O)C(F)(F)F

- C-F: O=CCC(=O)[C](F)F + fluorine atom ([F]); 484
- C-H: O=[C]CC(=O)C(F)(F)F + hydrogen atom ([H]); 376
- C-H: O=C[CH]C(=O)C(F)(F)F + hydrogen atom ([H]); 375
- C-C: O=[C]CC=O + F[C](F)F; 348
- C-C: [CH2]C=O + O=[C]C(F)(F)F; 325
- C-C: formyl radical ([CH]=O) + [CH2]C(=O)C(F)(F)F; 308